Computed acidities (isolated molecules, 298.15 K, from a machine-learned potential, ±0.5 kcal/mol)

C=CCC(=O)OC(C=C)c1ccco1:

{"ion_formed": "C=C[CH-]C(=O)OC(C=C)c1ccco1", "atom": "C", "deprotonation_enthalpy_kcal_per_mol": 351.0}

C=CCC(C=C)OC(=O)CC(C)=O:

{"ion_formed": "C=CCC(C=C)OC(=O)[CH-]C(C)=O", "atom": "C", "deprotonation_enthalpy_kcal_per_mol": 340.2}
{"ion_formed": "C=CCC(C=C)OC(=O)CC([CH2-])=O", "atom": "C", "deprotonation_enthalpy_kcal_per_mol": 356.4}

C=CCC(C=C)OC(=O)COC:

{"ion_formed": "C=CCC(C=C)OC(=O)[CH-]OC", "atom": "C", "deprotonation_enthalpy_kcal_per_mol": 367.3}

C=CCC(C=C)OC(=O)Cc1ccccc1:

{"ion_formed": "C=CCC(C=C)OC(=O)[CH-]c1ccccc1", "atom": "C", "deprotonation_enthalpy_kcal_per_mol": 350.2}

C=CCCC(=O)OC(C=C)C(N)=O:

{"ion_formed": "C=CCCC(=O)OC(C=C)C([NH-])=O", "atom": "N", "deprotonation_enthalpy_kcal_per_mol": 352.0}
{"ion_formed": "C=CC[CH-]C(=O)OC(C=C)C(N)=O", "atom": "C", "deprotonation_enthalpy_kcal_per_mol": 354.4}
{"ion_formed": "C=CCCC(=O)O[C-](C=C)C(N)=O", "atom": "C", "deprotonation_enthalpy_kcal_per_mol": 356.2}

C=CCCC(=O)OC(C=C)CC:

{"ion_formed": "C=CC[CH-]C(=O)OC(C=C)CC", "atom": "C", "deprotonation_enthalpy_kcal_per_mol": 366.1}

C=CCCC(=O)OC(C=C)CCl:

{"ion_formed": "C=CC[CH-]C(=O)OC(C=C)CCl", "atom": "C", "deprotonation_enthalpy_kcal_per_mol": 360.6}

C=CCCC(=O)OC(C=C)c1ccc(N)cc1:

{"ion_formed": "C=CCCC(=O)OC(C=C)c1ccc([NH-])cc1", "atom": "N", "deprotonation_enthalpy_kcal_per_mol": 359.3}
{"ion_formed": "C=CC[CH-]C(=O)OC(C=C)c1ccc(N)cc1", "atom": "C", "deprotonation_enthalpy_kcal_per_mol": 365.5}

C=CCCC(=O)OCC=C:

{"ion_formed": "C=CC[CH-]C(=O)OCC=C", "atom": "C", "deprotonation_enthalpy_kcal_per_mol": 366.3}

C=CCOC(=O)CB(O)O:

{"ion_formed": "C=CCOC(=O)[CH-]B(O)O", "atom": "C", "deprotonation_enthalpy_kcal_per_mol": 352.0}
{"ion_formed": "C=CCOC(=O)CB([O-])O", "atom": "O", "deprotonation_enthalpy_kcal_per_mol": 357.1}

C=CCOC(=O)CBr:

{"ion_formed": "C=CCOC(=O)[CH-]Br", "atom": "C", "deprotonation_enthalpy_kcal_per_mol": 358.7}

C=CCOC(=O)CC#CC:

{"ion_formed": "C=CCOC(=O)[CH-]C#CC", "atom": "C", "deprotonation_enthalpy_kcal_per_mol": 354.7}